Bond dissociation enthalpies of ClC=CC=CBr (computed, isolated molecules, 298.15 K, ±0.4 kcal/mol)

bond: radicals formed, bond dissociation enthalpy (kcal/mol)
C-Cl: [Cl] + [CH]=CC=CBr, 96.0
C-C: [CH]=CCl + [CH]=CBr, 116.8
C-Br: [CH]=CC=CCl + [Br], 81.9
C-H: Cl[C]=CC=CBr + [H], 109.8
C-H: ClC=[C]C=CBr + [H], 103.4
C-H: ClC=C[C]=CBr + [H], 101.6
C-H: ClC=CC=[C]Br + [H], 109.4